Reaction enthalpies from bond strengths (calculated, isolated molecules, 298.15 K, bond dissociation enthalpies in kJ/mol, machine-learned potential, ±2 kJ/mol):

C=NOC(=O)CB(O)O + hydrogen, [H][H] → O=CCB(O)O + C=NO; broken C-O in C=NOC(=O)CB(O)O 307.7, H-H in hydrogen, [H][H] 435.4; formed C-H in O=CCB(O)O 377.6, O-H in C=NO 350.8; ΔH 743.1 - 728.4 = 14.7 kJ/mol

CC(C)(C)C=CO + hydrogen chloride, Cl → CC(C)(C)Cl + vinyl alcohol, C=CO; broken C-C in CC(C)(C)C=CO 411.4, Cl-H in hydrogen chloride, Cl 431.1; formed C-Cl in CC(C)(C)Cl 357.3, C-H in vinyl alcohol, C=CO 473.3; ΔH 842.5 - 830.6 = 11.9 kJ/mol